**Reaction energies, calculated (isolated molecules, 298.15 K, machine-learned potential, ±0.02 eV)**

reaction: reaction enthalpy (eV) | Gibbs energy of reaction (eV) | log10 K
NCCOC=O + Br (hydrogen bromide) ⇌ O=COCCBr + N (ammonia): -0.161 | -0.185 | 3.1
O=COCC(Cl)Br + Cl (hydrogen chloride) ⇌ O=COCCBr + ClCl (chlorine): 1.116 | 1.080 | -18.3
O=COCCCl + Br (hydrogen bromide) ⇌ O=COCCBr + Cl (hydrogen chloride): -0.102 | -0.100 | 1.7
C=COC=O + Br (hydrogen bromide) ⇌ O=COCCBr: -0.693 | -0.230 | 3.9
O=C(O)OCCBr + O (water) ⇌ O=COCCBr + OO (hydrogen peroxide): 3.526 | 3.470 | -58.7
O=COC(Cl)CBr + Cl (hydrogen chloride) ⇌ O=COCCBr + ClCl (chlorine): 1.262 | 1.231 | -20.8
CCBr (bromoethane) + COC=O (methyl formate) ⇌ O=COCCBr + C (methane): -0.151 | -0.062 | 1.1
CBr (bromomethane) + CCOC=O ⇌ O=COCCBr + C (methane): -0.100 | -0.039 | 0.7
O=C(C=CCCO)CF ⇌ O=CCC=CC(=O)CF + [H][H] (hydrogen): 0.795 | 0.429 | -7.2
O=CC(Cl)C=CC(=O)CF + Cl (hydrogen chloride) ⇌ O=CCC=CC(=O)CF + ClCl (chlorine): 1.125 | 1.122 | -19.0
O=CCC=CC(=O)C(F)Cl + Cl (hydrogen chloride) ⇌ O=CCC=CC(=O)CF + ClCl (chlorine): 1.226 | 1.203 | -20.3
CCF + O=CC=CCC=O ⇌ O=CCC=CC(=O)CF + C (methane): -0.169 | -0.075 | 1.3
CN=CCC=CC(=O)CF + O (water) ⇌ O=CCC=CC(=O)CF + CN (methylamine): 0.228 | 0.185 | -3.1
O=CCC=CC(O)CF ⇌ O=CCC=CC(=O)CF + [H][H] (hydrogen): 0.687 | 0.312 | -5.3
O=C(C=CCC(O)O)CF ⇌ O=CCC=CC(=O)CF + O (water): 0.368 | -0.122 | 2.1
O=CCC(O)CC(=O)CF ⇌ O=CCC=CC(=O)CF + O (water): 0.552 | 0.045 | -0.8